## Calculated bond dissociation enthalpy by substituent (isolated molecules, 298.15 K, from a machine-learned potential, ±0.5 kcal/mol)

{"substituent": "fluoro", "molecule": "O=C1CC(F)CCN1C1CC1", "product": "O=C1[CH]C(F)CCN1C1CC1 + [H]", "bond_dissociation_enthalpy_kcal_per_mol": 96.1}
{"substituent": "ethynyl", "molecule": "C#CC1CCN(C2CC2)C(=O)C1", "product": "C#CC1[CH]C(=O)N(C2CC2)CC1 + [H]", "bond_dissociation_enthalpy_kcal_per_mol": 95.0}
{"substituent": "methylthio", "molecule": "CSC1CCN(C2CC2)C(=O)C1", "product": "CSC1[CH]C(=O)N(C2CC2)CC1 + [H]", "bond_dissociation_enthalpy_kcal_per_mol": 93.6}
{"substituent": "hydroxymethyl", "molecule": "O=C1CC(CO)CCN1C1CC1", "product": "O=C1[CH]C(CO)CCN1C1CC1 + [H]", "bond_dissociation_enthalpy_kcal_per_mol": 94.0}
{"substituent": "methoxy", "molecule": "COC1CCN(C2CC2)C(=O)C1", "product": "COC1[CH]C(=O)N(C2CC2)CC1 + [H]", "bond_dissociation_enthalpy_kcal_per_mol": 95.2}
{"substituent": "carbamoyl", "molecule": "NC(=O)C1CCN(C2CC2)C(=O)C1", "product": "NC(=O)C1[CH]C(=O)N(C2CC2)CC1 + [H]", "bond_dissociation_enthalpy_kcal_per_mol": 93.9}
{"substituent": "trifluoromethyl", "molecule": "O=C1CC(C(F)(F)F)CCN1C1CC1", "product": "O=C1[CH]C(C(F)(F)F)CCN1C1CC1 + [H]", "bond_dissociation_enthalpy_kcal_per_mol": 94.0}
{"substituent": "benzyl", "molecule": "O=C1CC(Cc2ccccc2)CCN1C1CC1", "product": "O=C1[CH]C(Cc2ccccc2)CCN1C1CC1 + [H]", "bond_dissociation_enthalpy_kcal_per_mol": 94.0}

{"substituent": "carbamoyl", "molecule": "NC(=O)CCCCC(=O)O", "product": "NC(=O)C[CH]CCC(=O)O + [H]", "bond_dissociation_enthalpy_kcal_per_mol": 98.8}
{"substituent": "H", "molecule": "CCCCC(=O)O", "product": "C[CH]CCC(=O)O + [H]", "bond_dissociation_enthalpy_kcal_per_mol": 98.9}
{"substituent": "4-methylphenyl", "molecule": "Cc1ccc(CCCCC(=O)O)cc1", "product": "Cc1ccc(C[CH]CCC(=O)O)cc1 + [H]", "bond_dissociation_enthalpy_kcal_per_mol": 99.5}
{"substituent": "allyl", "molecule": "C=CCCCCCC(=O)O", "product": "C=CCC[CH]CCC(=O)O + [H]", "bond_dissociation_enthalpy_kcal_per_mol": 99.0}
{"substituent": "cyclopropyl", "molecule": "O=C(O)CCCCC1CC1", "product": "O=C(O)CC[CH]CC1CC1 + [H]", "bond_dissociation_enthalpy_kcal_per_mol": 99.4}
{"substituent": "hydroxy", "molecule": "O=C(O)CCCCO", "product": "O=C(O)CC[CH]CO + [H]", "bond_dissociation_enthalpy_kcal_per_mol": 100.2}
{"substituent": "cyanomethyl", "molecule": "N#CCCCCCC(=O)O", "product": "N#CCC[CH]CCC(=O)O + [H]", "bond_dissociation_enthalpy_kcal_per_mol": 99.3}
{"substituent": "nitro", "molecule": "O=C(O)CCCC[N+](=O)[O-]", "product": "O=C(O)CC[CH]C[N+](=O)[O-] + [H]", "bond_dissociation_enthalpy_kcal_per_mol": 99.6}

{"substituent": "hydroxymethyl", "molecule": "OCc1ccc(-c2ccccc2)o1", "product": "OCc1c[c]c(-c2ccccc2)o1 + [H]", "bond_dissociation_enthalpy_kcal_per_mol": 119.5}
{"substituent": "vinyl", "molecule": "C=Cc1ccc(-c2ccccc2)o1", "product": "C=Cc1c[c]c(-c2ccccc2)o1 + [H]", "bond_dissociation_enthalpy_kcal_per_mol": 119.6}
{"substituent": "methylsulfonyl", "molecule": "CS(=O)(=O)c1ccc(-c2ccccc2)o1", "product": "CS(=O)(=O)c1c[c]c(-c2ccccc2)o1 + [H]", "bond_dissociation_enthalpy_kcal_per_mol": 120.0}
{"substituent": "benzyl", "molecule": "c1ccc(Cc2ccc(-c3ccccc3)o2)cc1", "product": "[c]1cc(Cc2ccccc2)oc1-c1ccccc1 + [H]", "bond_dissociation_enthalpy_kcal_per_mol": 119.4}
{"substituent": "H", "molecule": "c1ccc(-c2ccco2)cc1", "product": "[c]1ccoc1-c1ccccc1 + [H]", "bond_dissociation_enthalpy_kcal_per_mol": 119.6}
{"substituent": "carbamoyl", "molecule": "NC(=O)c1ccc(-c2ccccc2)o1", "product": "NC(=O)c1c[c]c(-c2ccccc2)o1 + [H]", "bond_dissociation_enthalpy_kcal_per_mol": 119.8}
{"substituent": "acetamido", "molecule": "CC(=O)Nc1ccc(-c2ccccc2)o1", "product": "CC(=O)Nc1c[c]c(-c2ccccc2)o1 + [H]", "bond_dissociation_enthalpy_kcal_per_mol": 119.4}
{"substituent": "methyl", "molecule": "Cc1ccc(-c2ccccc2)o1", "product": "Cc1c[c]c(-c2ccccc2)o1 + [H]", "bond_dissociation_enthalpy_kcal_per_mol": 119.4}